Calculated conformers (gas phase, atoms numbered as in the SMILES, hydrogens last, ±0.1 kcal/mol)

CC[C@H]1C[C@H]1N[C@H](C(=O)O)[C@H]1CNC[C@H](N)C1

conformer: shape | ΔE (kcal/mol)
- 1: C1-C2-C3-C4 83°; C4-C5-N6-C7 -90°; C5-N6-C7-C8 70°; N6-C7-C8-O9 -111°; C7-C8-O10-H29 -179°; C7 on C11 equatorial; N16 on C15 axial | 0.00
- 2: C1-C2-C3-C4 -168°; C4-C5-N6-C7 164°; C5-N6-C7-C8 -165°; N6-C7-C8-O9 147°; C7-C8-O10-H29 -179°; C7 on C11 equatorial; N16 on C15 axial | 0.23
- 3: C1-C2-C3-C4 84°; C4-C5-N6-C7 -90°; C5-N6-C7-C8 70°; N6-C7-C8-O9 -109°; C7-C8-O10-H29 -179°; C7 on C11 equatorial; N16 on C15 axial | 0.24
- 4: C1-C2-C3-C4 -156°; C4-C5-N6-C7 -85°; C5-N6-C7-C8 93°; N6-C7-C8-O9 -163°; C7-C8-O10-H29 -6°; C7 on C11 equatorial; N16 on C15 axial; hydrogen bond O10-H···N6 1.89 Å | 0.37
- 5: C1-C2-C3-C4 -153°; C4-C5-N6-C7 -82°; C5-N6-C7-C8 59°; N6-C7-C8-O9 -109°; C7-C8-O10-H29 -178°; C7 on C11 equatorial; N16 on C15 axial | 0.59

CC[C@H]1C[C@H]1N[C@H](C(=O)O)[C@H]1CNC[C@@H](N)C1

- 1: C1-C2-C3-C4 81°; C4-C5-N6-C7 -80°; C5-N6-C7-C8 -62°; N6-C7-C8-O9 -44°; C7-C8-O10-H29 178°; C7 on C11 equatorial; N16 on C15 equatorial | 0.00
- 2: C1-C2-C3-C4 0°; C4-C5-N6-C7 -84°; C5-N6-C7-C8 -63°; N6-C7-C8-O9 -45°; C7-C8-O10-H29 178°; C7 on C11 equatorial; N16 on C15 equatorial | 1.97
- 3: C1-C2-C3-C4 84°; C4-C5-N6-C7 -90°; C5-N6-C7-C8 68°; N6-C7-C8-O9 -111°; C7-C8-O10-H29 -180°; C7 on C11 equatorial; N16 on C15 equatorial | 2.93
- 4: C1-C2-C3-C4 -155°; C4-C5-N6-C7 -83°; C5-N6-C7-C8 -71°; N6-C7-C8-O9 -20°; C7-C8-O10-H29 13°; hydrogen bond O10-H···N13 1.84 Å | 2.99
- 5: C1-C2-C3-C4 82°; C4-C5-N6-C7 -84°; C5-N6-C7-C8 -64°; N6-C7-C8-O9 -37°; C7-C8-O10-H29 178° | 6.69

CC[C@H]1C[C@@H]1N[C@H](C(=O)O)[C@H]1CNC[C@@H](N)C1

- 1: C1-C2-C3-C4 82°; C4-C5-N6-C7 -153°; C5-N6-C7-C8 -63°; N6-C7-C8-O9 -44°; C7-C8-O10-H29 178°; C7 on C11 equatorial; N16 on C15 equatorial | 0.00
- 2: C1-C2-C3-C4 -153°; C4-C5-N6-C7 83°; C5-N6-C7-C8 -140°; N6-C7-C8-O9 -166°; C7-C8-O10-H29 -5°; C7 on C11 equatorial; N16 on C15 equatorial; hydrogen bond O10-H···N6 1.85 Å | 2.32
- 3: C1-C2-C3-C4 83°; C4-C5-N6-C7 94°; C5-N6-C7-C8 -64°; N6-C7-C8-O9 -63°; C7-C8-O10-H29 179°; C7 on C11 equatorial; N16 on C15 equatorial | 2.73
- 4: C1-C2-C3-C4 -153°; C4-C5-N6-C7 94°; C5-N6-C7-C8 -65°; N6-C7-C8-O9 -63°; C7-C8-O10-H29 179°; C7 on C11 equatorial; N16 on C15 equatorial | 2.95
- 5: C1-C2-C3-C4 82°; C4-C5-N6-C7 75°; C5-N6-C7-C8 -180°; N6-C7-C8-O9 -32°; C7-C8-O10-H29 176°; C7 on C11 equatorial; N16 on C15 equatorial | 3.02

CC[C@H]1C[C@@H]1[Si](C)(C)C

- 1: C1-C2-C3-C4 -152°; C4-C5-Si6-C7 -154° | 0.00
- 2: C1-C2-C3-C4 85°; C4-C5-Si6-C7 -36° | 0.28
- 3: C1-C2-C3-C4 -38°; C4-C5-Si6-C7 80° | 1.75

CC[C@H]1C[C@]2([C@H](N)O)CCC[C@]12C#Cc1cnncn1

- 1: C1-C2-C3-C4 71°; C4-C5-C6-N7 -71°; C5-C6-N7-H30 -66°; C5-C6-O8-H32 -71° | 0.00
- 2: C1-C2-C3-C4 178°; C4-C5-C6-N7 45°; C5-C6-N7-H30 73°; C5-C6-O8-H32 166° | 1.80
- 3: C1-C2-C3-C4 70°; C4-C5-C6-N7 -72°; C5-C6-N7-H30 161°; C5-C6-O8-H32 87° | 2.05
- 4: C1-C2-C3-C4 -176°; C4-C5-C6-N7 167°; C5-C6-N7-H30 -66°; C5-C6-O8-H32 73° | 2.99
- 5: C1-C2-C3-C4 177°; C4-C5-C6-N7 168°; C5-C6-N7-H30 -67°; C5-C6-O8-H32 -71° | 3.30

CC[C@H]1C[C@]2([C@@H](N)O)CCC[C@@]12C#Cc1cnncn1

- 1: C1-C2-C3-C4 57°; C4-C5-C6-N7 159°; C5-C6-N7-H30 63°; C5-C6-O8-H32 51° | 0.00
- 2: C1-C2-C3-C4 174°; C4-C5-C6-N7 159°; C5-C6-N7-H30 63°; C5-C6-O8-H32 53° | 0.09
- 3: C1-C2-C3-C4 56°; C4-C5-C6-N7 160°; C5-C6-N7-H30 59°; C5-C6-O8-H32 -53° | 0.12
- 4: C1-C2-C3-C4 57°; C4-C5-C6-N7 158°; C5-C6-N7-H30 178°; C5-C6-O8-H32 51° | 0.19
- 5: C1-C2-C3-C4 -172°; C4-C5-C6-N7 -69°; C5-C6-N7-H30 -76°; C5-C6-O8-H32 -160° | 1.22